Calculated bond dissociation enthalpy by substituent (isolated molecules, 298.15 K, from a machine-learned potential, ±0.6 kcal/mol)

substituent: molecule; product; bond dissociation enthalpy (kcal/mol)
- tert-butyl: COC(=O)c1ccc2ccc(C(C)(C)C)nc2c1; COC(=O)c1ccc2[c]cc(C(C)(C)C)nc2c1 + [H]; 112.2
- isopropyl: COC(=O)c1ccc2ccc(C(C)C)nc2c1; COC(=O)c1ccc2[c]cc(C(C)C)nc2c1 + [H]; 112.3
- dimethylamino: COC(=O)c1ccc2ccc(N(C)C)nc2c1; COC(=O)c1ccc2[c]cc(N(C)C)nc2c1 + [H]; 112.4
- ethyl: CCc1ccc2ccc(C(=O)OC)cc2n1; CCc1c[c]c2ccc(C(=O)OC)cc2n1 + [H]; 112.4
- aminomethyl: COC(=O)c1ccc2ccc(CN)nc2c1; COC(=O)c1ccc2[c]cc(CN)nc2c1 + [H]; 112.4
- methyl: COC(=O)c1ccc2ccc(C)nc2c1; COC(=O)c1ccc2[c]cc(C)nc2c1 + [H]; 112.4
- cyclopropyl: COC(=O)c1ccc2ccc(C3CC3)nc2c1; COC(=O)c1ccc2[c]cc(C3CC3)nc2c1 + [H]; 112.4
- H: COC(=O)c1ccc2cccnc2c1; COC(=O)c1ccc2[c]ccnc2c1 + [H]; 112.6
- acetyl: COC(=O)c1ccc2ccc(C(C)=O)nc2c1; COC(=O)c1ccc2[c]cc(C(C)=O)nc2c1 + [H]; 112.6
- vinyl: C=Cc1ccc2ccc(C(=O)OC)cc2n1; C=Cc1c[c]c2ccc(C(=O)OC)cc2n1 + [H]; 112.6
- methylthio: COC(=O)c1ccc2ccc(SC)nc2c1; COC(=O)c1ccc2[c]cc(SC)nc2c1 + [H]; 112.7
- amino: COC(=O)c1ccc2ccc(N)nc2c1; COC(=O)c1ccc2[c]cc(N)nc2c1 + [H]; 112.7
- formyl: COC(=O)c1ccc2ccc(C=O)nc2c1; COC(=O)c1ccc2[c]cc(C=O)nc2c1 + [H]; 112.8
- mercapto: COC(=O)c1ccc2ccc(S)nc2c1; COC(=O)c1ccc2[c]cc(S)nc2c1 + [H]; 112.8
- carbamoyl: COC(=O)c1ccc2ccc(C(N)=O)nc2c1; COC(=O)c1ccc2[c]cc(C(N)=O)nc2c1 + [H]; 112.8
- hydroxymethyl: COC(=O)c1ccc2ccc(CO)nc2c1; COC(=O)c1ccc2[c]cc(CO)nc2c1 + [H]; 112.8
- ethynyl: C#Cc1ccc2ccc(C(=O)OC)cc2n1; C#Cc1c[c]c2ccc(C(=O)OC)cc2n1 + [H]; 112.8
- methoxycarbonyl: COC(=O)c1ccc2ccc(C(=O)OC)nc2c1; COC(=O)c1ccc2[c]cc(C(=O)OC)nc2c1 + [H]; 112.8
- acetamido: COC(=O)c1ccc2ccc(NC(C)=O)nc2c1; COC(=O)c1ccc2[c]cc(NC(C)=O)nc2c1 + [H]; 112.9
- bromo: COC(=O)c1ccc2ccc(Br)nc2c1; COC(=O)c1ccc2[c]cc(Br)nc2c1 + [H]; 112.9
- methylsulfonyl: COC(=O)c1ccc2ccc(S(C)(=O)=O)nc2c1; COC(=O)c1ccc2[c]cc(S(C)(=O)=O)nc2c1 + [H]; 113.0
- methoxy: COC(=O)c1ccc2ccc(OC)nc2c1; COC(=O)c1ccc2[c]cc(OC)nc2c1 + [H]; 113.0
- chloro: COC(=O)c1ccc2ccc(Cl)nc2c1; COC(=O)c1ccc2[c]cc(Cl)nc2c1 + [H]; 113.1
- carboxy: COC(=O)c1ccc2ccc(C(=O)O)nc2c1; COC(=O)c1ccc2[c]cc(C(=O)O)nc2c1 + [H]; 113.2
- hydroxy: COC(=O)c1ccc2ccc(O)nc2c1; COC(=O)c1ccc2[c]cc(O)nc2c1 + [H]; 113.2
- trifluoromethyl: COC(=O)c1ccc2ccc(C(F)(F)F)nc2c1; COC(=O)c1ccc2[c]cc(C(F)(F)F)nc2c1 + [H]; 113.3
- acetoxy: COC(=O)c1ccc2ccc(OC(C)=O)nc2c1; COC(=O)c1ccc2[c]cc(OC(C)=O)nc2c1 + [H]; 113.3
- cyano: COC(=O)c1ccc2ccc(C#N)nc2c1; COC(=O)c1ccc2[c]cc(C#N)nc2c1 + [H]; 113.3
- fluoro: COC(=O)c1ccc2ccc(F)nc2c1; COC(=O)c1ccc2[c]cc(F)nc2c1 + [H]; 113.5
- nitro: COC(=O)c1ccc2ccc([N+](=O)[O-])nc2c1; COC(=O)c1ccc2[c]cc([N+](=O)[O-])nc2c1 + [H]; 113.6

- propynyl: CC#CCSSCC; [CH2]C#CC + CCS[S]; 46.5
- 4-(trifluoromethyl)phenyl: CCSSCc1ccc(C(F)(F)F)cc1; CCS[S] + [CH2]c1ccc(C(F)(F)F)cc1; 48.5
- formyl: CCSSCC=O; CCS[S] + [CH2]C=O; 50.7
- carboxy: CCSSCC(=O)O; CCS[S] + [CH2]C(=O)O; 53.0
- silyl: CCSSC[SiH3]; CCS[S] + [CH2][SiH3]; 56.2
- H: CCSSC; CCS[S] + [CH3]; 58.3

- dimethylamino: CN(C)C(C=O)NC(=O)c1ccccc1; CN(C)C(C=O)N[C]=O + [c]1ccccc1; 102.0
- ethyl: CCC(C=O)NC(=O)c1ccccc1; CCC(C=O)N[C]=O + [c]1ccccc1; 102.1
- H: O=CCNC(=O)c1ccccc1; O=[C]NCC=O + [c]1ccccc1; 102.1
- methyl: CC(C=O)NC(=O)c1ccccc1; CC(C=O)N[C]=O + [c]1ccccc1; 102.1
- cyclopropyl: O=CC(NC(=O)c1ccccc1)C1CC1; O=[C]NC(C=O)C1CC1 + [c]1ccccc1; 102.1
- aminomethyl: NCC(C=O)NC(=O)c1ccccc1; NCC(C=O)N[C]=O + [c]1ccccc1; 102.1
- phenyl: O=CC(NC(=O)c1ccccc1)c1ccccc1; O=[C]NC(C=O)c1ccccc1 + [c]1ccccc1; 102.2
- isopropyl: CC(C)C(C=O)NC(=O)c1ccccc1; CC(C)C(C=O)N[C]=O + [c]1ccccc1; 102.2
- tert-butyl: CC(C)(C)C(C=O)NC(=O)c1ccccc1; CC(C)(C)C(C=O)N[C]=O + [c]1ccccc1; 102.2
- vinyl: C=CC(C=O)NC(=O)c1ccccc1; C=CC(C=O)N[C]=O + [c]1ccccc1; 102.3
- methoxy: COC(C=O)NC(=O)c1ccccc1; COC(C=O)N[C]=O + [c]1ccccc1; 102.3
- amino: NC(C=O)NC(=O)c1ccccc1; NC(C=O)N[C]=O + [c]1ccccc1; 102.3
- ethynyl: C#CC(C=O)NC(=O)c1ccccc1; C#CC(C=O)N[C]=O + [c]1ccccc1; 102.4
- methylthio: CSC(C=O)NC(=O)c1ccccc1; CSC(C=O)N[C]=O + [c]1ccccc1; 102.4
- fluoro: O=CC(F)NC(=O)c1ccccc1; O=[C]NC(F)C=O + [c]1ccccc1; 103.0
- mercapto: O=CC(S)NC(=O)c1ccccc1; O=[C]NC(S)C=O + [c]1ccccc1; 103.1
- methoxycarbonyl: COC(=O)C(C=O)NC(=O)c1ccccc1; COC(=O)C(C=O)N[C]=O + [c]1ccccc1; 103.2
- acetoxy: CC(=O)OC(C=O)NC(=O)c1ccccc1; CC(=O)OC(C=O)N[C]=O + [c]1ccccc1; 103.2
- chloro: O=CC(Cl)NC(=O)c1ccccc1; O=[C]NC(Cl)C=O + [c]1ccccc1; 103.3
- acetyl: CC(=O)C(C=O)NC(=O)c1ccccc1; CC(=O)C(C=O)N[C]=O + [c]1ccccc1; 103.3
- hydroxymethyl: O=CC(CO)NC(=O)c1ccccc1; O=[C]NC(C=O)CO + [c]1ccccc1; 103.4
- acetamido: CC(=O)NC(C=O)NC(=O)c1ccccc1; CC(=O)NC(C=O)N[C]=O + [c]1ccccc1; 103.4
- formyl: O=CC(C=O)NC(=O)c1ccccc1; O=[C]NC(C=O)C=O + [c]1ccccc1; 103.5
- trifluoromethyl: O=CC(NC(=O)c1ccccc1)C(F)(F)F; O=[C]NC(C=O)C(F)(F)F + [c]1ccccc1; 103.5
- carbamoyl: NC(=O)C(C=O)NC(=O)c1ccccc1; NC(=O)C(C=O)N[C]=O + [c]1ccccc1; 103.5
- cyano: N#CC(C=O)NC(=O)c1ccccc1; N#CC(C=O)N[C]=O + [c]1ccccc1; 103.6
- bromo: O=CC(Br)NC(=O)c1ccccc1; O=[C]NC(Br)C=O + [c]1ccccc1; 103.7
- hydroxy: O=CC(O)NC(=O)c1ccccc1; O=[C]NC(O)C=O + [c]1ccccc1; 103.9
- methylsulfonyl: CS(=O)(=O)C(C=O)NC(=O)c1ccccc1; CS(=O)(=O)C(C=O)N[C]=O + [c]1ccccc1; 104.5
- nitro: O=CC(NC(=O)c1ccccc1)[N+](=O)[O-]; O=[C]NC(C=O)[N+](=O)[O-] + [c]1ccccc1; 104.6
- carboxy: O=CC(NC(=O)c1ccccc1)C(=O)O; O=[C]NC(C=O)C(=O)O + [c]1ccccc1; 105.8